Calculated conformers (isolated molecules, atoms numbered as in the SMILES, hydrogens last, machine-learned potential, ±0.4 kJ/mol)

C#C[C@@H]1O[C@]23CC[C@@H]2CNCC[C@@H]13:

| conformer | shape | ΔE (kJ/mol) |
| --- | --- | --- |
| 1 | differs in other angles | 0.00 |
| 2 | differs in other angles | 7.29 |
| 3 | differs in other angles | 7.46 |

Cc1ccc(CNC(=O)Cc2ccncc2)cc1:

| conformer | shape | ΔE (kJ/mol) |
| --- | --- | --- |
| 1 | C4-C5-C6-N7 -84°; C5-C6-N7-C8 -77°; C6-N7-C8-O9 -21°; N7-C8-C10-C11 -62°; C8-C10-C11-C12 130° | 0.00 |
| 2 | C4-C5-C6-N7 -70°; C5-C6-N7-C8 94°; C6-N7-C8-O9 8°; N7-C8-C10-C11 21°; C8-C10-C11-C12 -107° | 0.26 |
| 3 | C4-C5-C6-N7 -130°; C5-C6-N7-C8 -103°; C6-N7-C8-O9 -14°; N7-C8-C10-C11 -86°; C8-C10-C11-C12 108° | 0.34 |
| 4 | C4-C5-C6-N7 118°; C5-C6-N7-C8 96°; C6-N7-C8-O9 15°; N7-C8-C10-C11 86°; C8-C10-C11-C12 64° | 0.70 |
| 5 | C4-C5-C6-N7 90°; C5-C6-N7-C8 83°; C6-N7-C8-O9 14°; N7-C8-C10-C11 41°; C8-C10-C11-C12 61° | 0.91 |

CC[C@@H]1C[C@@H]1CCl:

| conformer | shape | ΔE (kJ/mol) |
| --- | --- | --- |
| 1 | C1-C2-C3-C4 -84°; C4-C5-C6-Cl7 -150° | 0.00 |
| 2 | C1-C2-C3-C4 162°; C4-C5-C6-Cl7 -159° | 0.41 |
| 3 | C1-C2-C3-C4 151°; C4-C5-C6-Cl7 79° | 1.96 |
| 4 | C1-C2-C3-C4 -87°; C4-C5-C6-Cl7 82° | 2.76 |

CC[C@@H]1C[C@H]1CCl:

| conformer | shape | ΔE (kJ/mol) |
| --- | --- | --- |
| 1 | C1-C2-C3-C4 155°; C4-C5-C6-Cl7 152° | 0.00 |
| 2 | C1-C2-C3-C4 -82°; C4-C5-C6-Cl7 151° | 1.21 |
| 3 | C1-C2-C3-C4 153°; C4-C5-C6-Cl7 -82° | 1.61 |
| 4 | C1-C2-C3-C4 -84°; C4-C5-C6-Cl7 -82° | 2.02 |
| 5 | C1-C2-C3-C4 155°; C4-C5-C6-Cl7 37° | 5.92 |